Conformers (calculated, isolated molecules, atoms numbered as in the SMILES, hydrogens last, machine-learned potential, ±0.4 kJ/mol)

NC(=O)C(=O)CCC(=O)c1cccs1:

| conformer | shape | relative energy (kJ/mol) |
| --- | --- | --- |
| 1 | H15-N1-C2-O3 1°; N1-C2-C4-O5 -6°; C2-C4-C6-C7 -168°; C4-C6-C7-C8 67°; C6-C7-C8-O9 6° | 0.00 |
| 2 | H15-N1-C2-O3 -180°; N1-C2-C4-O5 -5°; C2-C4-C6-C7 -176°; C4-C6-C7-C8 69°; C6-C7-C8-O9 12° | 0.34 |
| 3 | H15-N1-C2-O3 -179°; N1-C2-C4-O5 4°; C2-C4-C6-C7 160°; C4-C6-C7-C8 -65°; C6-C7-C8-O9 -1° | 2.99 |
| 4 | H15-N1-C2-O3 -179°; N1-C2-C4-O5 -1°; C2-C4-C6-C7 -75°; C4-C6-C7-C8 173°; C6-C7-C8-O9 99° | 4.28 |
| 5 | H15-N1-C2-O3 0°; N1-C2-C4-O5 -1°; C2-C4-C6-C7 -180°; C4-C6-C7-C8 179°; C6-C7-C8-O9 1° | 4.77 |

NC(=O)C(=O)CCC=O:

| conformer | shape | relative energy (kJ/mol) |
| --- | --- | --- |
| 1 | H10-N1-C2-O3 180°; N1-C2-C4-O5 5°; C2-C4-C6-C7 169°; C4-C6-C7-C8 -67°; C6-C7-C8-O9 -4° | 0.00 |
| 2 | H10-N1-C2-O3 1°; N1-C2-C4-O5 -12°; C2-C4-C6-C7 -45°; C4-C6-C7-C8 -43°; C6-C7-C8-O9 11° | 4.13 |
| 3 | H10-N1-C2-O3 179°; N1-C2-C4-O5 1°; C2-C4-C6-C7 180°; C4-C6-C7-C8 180°; C6-C7-C8-O9 -1° | 4.81 |
| 4 | H10-N1-C2-O3 0°; N1-C2-C4-O5 -2°; C2-C4-C6-C7 73°; C4-C6-C7-C8 179°; C6-C7-C8-O9 1° | 6.49 |

NC(=O)CCC(=O)C(N)=O:

| conformer | shape | relative energy (kJ/mol) |
| --- | --- | --- |
| 1 | H11-N1-C2-O3 -164°; N1-C2-C4-C5 -158°; C2-C4-C5-C6 67°; C4-C5-C6-O7 5°; C5-C6-C8-N9 177° | 0.00 |
| 2 | H11-N1-C2-O3 173°; N1-C2-C4-C5 -157°; C2-C4-C5-C6 -46°; C4-C5-C6-O7 139°; C5-C6-C8-N9 173° | 1.48 |
| 3 | H11-N1-C2-O3 9°; N1-C2-C4-C5 92°; C2-C4-C5-C6 -79°; C4-C5-C6-O7 -2°; C5-C6-C8-N9 180°; hydrogen bond N1-H···O7 2.22 Å | 2.37 |
| 4 | H11-N1-C2-O3 -175°; N1-C2-C4-C5 -72°; C2-C4-C5-C6 140°; C4-C5-C6-O7 110°; C5-C6-C8-N9 178°; hydrogen bond N1-H···O10 2.09 Å | 3.30 |
| 5 | H11-N1-C2-O3 179°; N1-C2-C4-C5 -179°; C2-C4-C5-C6 180°; C4-C5-C6-O7 0°; C5-C6-C8-N9 -179° | 6.10 |